**Conformers, computed (isolated molecules, atoms numbered as in the SMILES, hydrogens last, ±0.004 eV)**

N[C@H]1C[C@@H]2CCS[C@H]2CN1

conformer	shape	energy above the lowest (eV)
1	H11-N1-C2-C3 -67°; N1 on C2 axial; C5 on C4 equatorial; S7 on C8 equatorial	0.000
2	H11-N1-C2-C3 -174°; N1 on C2 axial; C5 on C4 equatorial; S7 on C8 equatorial	0.008
3	H11-N1-C2-C3 67°; N1 on C2 axial; C5 on C4 equatorial; S7 on C8 equatorial	0.027
4	H11-N1-C2-C3 -175°	0.187
5	H11-N1-C2-C3 -52°	0.222

N[C@H]1C[C@@H]2CCS[C@@H]2CN1

conformer	shape	energy above the lowest (eV)
1	H11-N1-C2-C3 174°; N1 on C2 equatorial; C5 on C4 axial; S7 on C8 equatorial	0.000
2	H11-N1-C2-C3 173°; N1 on C2 axial; C5 on C4 equatorial; S7 on C8 axial	0.118
3	H11-N1-C2-C3 46°; N1 on C2 equatorial; C5 on C4 axial; S7 on C8 equatorial	0.134
4	H11-N1-C2-C3 71°; N1 on C2 axial; C5 on C4 equatorial; S7 on C8 axial	0.151
5	H11-N1-C2-C3 -49°; N1 on C2 equatorial; C5 on C4 axial; S7 on C8 equatorial	0.202

N[C@H]1C[C@H]2CNS[C@H]2C[C@]1(/N=N/c1nnc[nH]1)OC(F)(F)F

conformer	shape	energy above the lowest (eV)
1	H23-N1-C2-C3 54°; C9-C10-N11-N12 -102°; N11-N12-C13-N14 176°; C9-C10-O18-C19 -169°; C10-O18-C19-F20 -150°	0.000
2	H23-N1-C2-C3 38°; C9-C10-N11-N12 -101°; N11-N12-C13-N14 174°; C9-C10-O18-C19 -167°; C10-O18-C19-F20 -169°; N1 on C2 equatorial; C5 on C4 equatorial; S7 on C8 axial; N11 on C10 axial; O18 on C10 equatorial	0.001
3	H23-N1-C2-C3 71°; C9-C10-N11-N12 -126°; N11-N12-C13-N14 13°; C9-C10-O18-C19 37°; C10-O18-C19-F20 162°	0.007
4	H23-N1-C2-C3 176°; C9-C10-N11-N12 -130°; N11-N12-C13-N14 -7°; C9-C10-O18-C19 38°; C10-O18-C19-F20 161°	0.043
5	H23-N1-C2-C3 51°; C9-C10-N11-N12 -109°; N11-N12-C13-N14 172°; C9-C10-O18-C19 -82°; C10-O18-C19-F20 -76°; N1 on C2 equatorial; C5 on C4 equatorial; S7 on C8 axial; N11 on C10 axial; O18 on C10 equatorial	0.082

N[C@H]1C[C@H]2CNS[C@H]2C[C@@]1(/N=N/c1nnc[nH]1)OC(F)(F)F

conformer	shape	energy above the lowest (eV)
1	H23-N1-C2-C3 176°; C9-C10-N11-N12 -49°; N11-N12-C13-N14 177°; C9-C10-O18-C19 -79°; C10-O18-C19-F20 -89°	0.000
2	H23-N1-C2-C3 -66°; C9-C10-N11-N12 -77°; N11-N12-C13-N14 180°; C9-C10-O18-C19 -123°; C10-O18-C19-F20 68°	0.053
3	H23-N1-C2-C3 -61°; C9-C10-N11-N12 -52°; N11-N12-C13-N14 -178°; C9-C10-O18-C19 -49°; C10-O18-C19-F20 -150°	0.068
4	H23-N1-C2-C3 174°; C9-C10-N11-N12 -81°; N11-N12-C13-N14 180°; C9-C10-O18-C19 -137°; C10-O18-C19-F20 -42°	0.134
5	H23-N1-C2-C3 -61°; C9-C10-N11-N12 134°; N11-N12-C13-N14 -4°; C9-C10-O18-C19 -39°; C10-O18-C19-F20 -42°	0.180

N[C@H]1C[C@H]2N[C@H]2[C@@H]1/N=C/[C@H]1CCCC[C@@H]2CCC[C@@H]21

conformer	shape	energy above the lowest (eV)
1	H20-N1-C2-C3 -64°; C6-C7-N8-C9 125°; N8-C9-C10-C11 -118°; hydrogen bond N1-H···N5 2.27 Å	0.000
2	H20-N1-C2-C3 175°; C6-C7-N8-C9 132°; N8-C9-C10-C11 114°	0.090
3	H20-N1-C2-C3 -66°; C6-C7-N8-C9 -21°; N8-C9-C10-C11 -8°; hydrogen bond N1-H···N5 2.27 Å	0.120
4	H20-N1-C2-C3 68°; C6-C7-N8-C9 -20°; N8-C9-C10-C11 -11°; hydrogen bond N1-H···N5 2.26 Å	0.150
5	H20-N1-C2-C3 179°; C6-C7-N8-C9 115°; N8-C9-C10-C11 -109°; hydrogen bond N5-H···N1 2.15 Å	0.192

N[C@H]1C[C@@H]2NCCC[C@H]2CS1

conformer	shape	energy above the lowest (eV)
1	H12-N1-C2-C3 -61°; N1 on C2 axial; N5 on C4 equatorial; C8 on C9 equatorial; C3 on C4 equatorial; C10 on C9 equatorial	0.000
2	H12-N1-C2-C3 48°; N1 on C2 axial; N5 on C4 equatorial; C8 on C9 equatorial; C3 on C4 equatorial; C10 on C9 equatorial	0.130
3	H12-N1-C2-C3 176°	0.162
4	H12-N1-C2-C3 -66°	0.254
5	H12-N1-C2-C3 -60°	0.277